Computed positions (Å), relaxed molecules. Atoms in the order of the SMILES, hydrogens last

# C=Cc1ncccc1C1CC1

Bonds of each atom but hydrogen, with their lengths:
C1: C2 1.336, H12 1.080, H13 1.079
C2: C1 1.336, C3 1.472, H14 1.081
C3: C2 1.472, N4 1.342, C8 1.408
N4: C3 1.342, C5 1.330
C5: N4 1.330, C6 1.388, H15 1.083
C6: C5 1.388, C7 1.386, H16 1.081
C7: C6 1.386, C8 1.391, H17 1.082
C8: C3 1.408, C7 1.391, C9 1.491
C9: C8 1.491, C10 1.506, C11 1.501, H18 1.083
C10: C9 1.506, C11 1.503, H19 1.080, H20 1.080
C11: C9 1.501, C10 1.503, H21 1.078, H22 1.079

Double bond: C1=C2
Aromatic bonds: C3:N4, C3:C8, N4:C5, C5:C6, C6:C7, C7:C8

Angles: C1–C2–C3 124°, C2–C3–N4 117°, C2–C3–C8 121°, N4–C3–C8 123°, C3–N4–C5 118°, N4–C5–C6 123°, C5–C6–C7 118°, C6–C7–C8 120°, C3–C8–C7 118°, C3–C8–C9 121°, C7–C8–C9 121°, C8–C9–C10 120°, C8–C9–C11 120°, C10–C9–C11 60°, C9–C10–C11 60°, C9–C11–C10 60°

atom x y z
C1 0.208 0.343 3.254
C2 -0.184 0.410 1.979
C3 0.684 0.069 0.840
N4 1.927 -0.347 1.127
C5 2.741 -0.654 0.121
C6 2.375 -0.561 -1.215
C7 1.090 -0.133 -1.511
C8 0.211 0.185 -0.481
C9 -1.175 0.652 -0.770
C10 -2.340 -0.279 -0.563
C11 -1.926 0.114 -1.953
H12 1.209 0.023 3.505
H13 -0.468 0.605 4.053
H14 -1.190 0.727 1.743
H15 3.733 -0.988 0.398
H16 3.078 -0.816 -1.996
H17 0.765 -0.040 -2.539
H18 -1.366 1.690 -0.528
H19 -3.256 0.132 -0.165
H20 -2.109 -1.284 -0.241
H21 -2.561 0.792 -2.500
H22 -1.442 -0.640 -2.555

# CS(=O)(=O)C[C@@H](C=O)CO

Bonds of each atom but hydrogen, with their lengths:
C1: S2 1.763, H11 1.086, H12 1.087, H13 1.087
S2: C1 1.763, O3 1.434, O4 1.442, C5 1.772
O3: S2 1.434
O4: S2 1.442
C5: S2 1.772, C6 1.523, H14 1.089, H15 1.089
C6: C5 1.523, C7 1.511, C9 1.535, H16 1.095
C7: C6 1.511, O8 1.205, H17 1.106
O8: C7 1.205
C9: C6 1.535, O10 1.409, H18 1.090, H19 1.092
O10: C9 1.409, H20 0.964

Double bonds: S2=O3, S2=O4, C7=O8

Angles: C1–S2–O3 109°, C1–S2–O4 108°, C1–S2–C5 104°, O3–S2–O4 119°, O3–S2–C5 109°, O4–S2–C5 108°, S2–C5–C6 112°, C5–C6–C7 109°, C5–C6–C9 114°, C7–C6–C9 110°, C6–C7–O8 124°, C6–C9–O10 112°

atom x y z
C1 1.786 -2.327 0.106
S2 0.322 -1.460 -0.356
O3 -0.815 -2.206 0.098
O4 0.436 -1.131 -1.755
C5 0.419 0.045 0.575
C6 -0.886 0.828 0.515
C7 -0.710 2.122 1.276
O8 0.274 2.413 1.908
C9 -1.386 1.121 -0.906
O10 -0.370 1.647 -1.728
H11 2.653 -1.726 -0.150
H12 1.750 -2.549 1.169
H13 1.779 -3.246 -0.474
H14 0.658 -0.219 1.604
H15 1.239 0.632 0.163
H16 -1.678 0.270 1.026
H17 -1.573 2.811 1.218
H18 -1.813 0.216 -1.337
H19 -2.180 1.868 -0.850
H20 0.097 0.891 -2.101

# C=C[C@@H](CCl)C[C@@H](C=C)c1cccs1

Bonds of each atom but hydrogen, with their lengths:
C1: C2 1.331, H15 1.083, H16 1.080
C2: C1 1.331, C3 1.501, H17 1.087
C3: C2 1.501, C4 1.524, C6 1.529, H18 1.092
C4: C3 1.524, Cl5 1.788, H19 1.085, H20 1.088
Cl5: C4 1.788
C6: C3 1.529, C7 1.535, H21 1.093, H22 1.094
C7: C6 1.535, C8 1.505, C10 1.503, H23 1.093
C8: C7 1.505, C9 1.331, H24 1.086
C9: C8 1.331, H25 1.083, H26 1.080
C10: C7 1.503, C11 1.367, S14 1.724
C11: C10 1.367, C12 1.423, H27 1.080
C12: C11 1.423, C13 1.363, H28 1.079
C13: C12 1.363, S14 1.714, H29 1.076
S14: C10 1.724, C13 1.714

Double bonds: C1=C2, C8=C9
Aromatic bonds: C10:C11, C10:S14, C11:C12, C12:C13, C13:S14

Angles: C1–C2–C3 124°, C2–C3–C4 108°, C2–C3–C6 111°, C4–C3–C6 111°, C3–C4–Cl5 112°, C3–C6–C7 113°, C6–C7–C8 111°, C6–C7–C10 111°, C8–C7–C10 111°, C7–C8–C9 124°, C7–C10–C11 128°, C7–C10–S14 122°, C11–C10–S14 111°, C10–C11–C12 113°, C11–C12–C13 112°, C12–C13–S14 111°, C10–S14–C13 92°

atom x y z
C1 -2.734 0.331 -1.916
C2 -2.432 -0.175 -0.722
C3 -1.827 0.610 0.405
C4 -2.844 0.670 1.539
Cl5 -2.301 1.728 2.874
C6 -0.513 -0.019 0.868
C7 0.586 0.008 -0.203
C8 0.958 1.422 -0.558
C9 0.821 1.951 -1.772
C10 1.791 -0.772 0.244
C11 2.397 -1.816 -0.397
C12 3.530 -2.320 0.301
C13 3.766 -1.647 1.463
S14 2.613 -0.404 1.714
H15 -2.542 1.372 -2.145
H16 -3.173 -0.277 -2.693
H17 -2.627 -1.226 -0.524
H18 -1.640 1.629 0.061
H19 -3.787 1.077 1.189
H20 -3.013 -0.315 1.969
H21 -0.159 0.507 1.758
H22 -0.693 -1.057 1.163
H23 0.212 -0.482 -1.106
H24 1.358 2.026 0.251
H25 0.425 1.368 -2.594
H26 1.106 2.973 -1.975
H27 2.042 -2.206 -1.340
H28 4.137 -3.144 -0.042
H29 4.544 -1.814 2.187

# CC(C)CN(C)C(=O)CCCO

Bonds of each atom but hydrogen, with their lengths:
C1: C2 1.523, H13 1.093, H14 1.091, H15 1.089
C2: C1 1.523, C3 1.523, C4 1.525, H16 1.091
C3: C2 1.523, H17 1.089, H18 1.092, H19 1.089
C4: C2 1.525, N5 1.460, H20 1.093, H21 1.089
N5: C4 1.460, C6 1.450, C7 1.352
C6: N5 1.450, H22 1.082, H23 1.088, H24 1.092
C7: N5 1.352, O8 1.233, C9 1.513
O8: C7 1.233
C9: C7 1.513, C10 1.534, H25 1.087, H26 1.089
C10: C9 1.534, C11 1.526, H27 1.090, H28 1.094
C11: C10 1.526, O12 1.412, H29 1.088, H30 1.095
O12: C11 1.412, H31 0.967

Double bond: C7=O8

Angles: C1–C2–C3 111°, C1–C2–C4 112°, C3–C2–C4 109°, C2–C4–N5 114°, C4–N5–C6 117°, C4–N5–C7 118°, C6–N5–C7 125°, N5–C7–O8 121°, N5–C7–C9 120°, O8–C7–C9 119°, C7–C9–C10 111°, C9–C10–C11 112°, C10–C11–O12 113°

atom x y z
C1 1.951 0.486 1.399
C2 2.045 -0.149 0.018
C3 3.498 -0.312 -0.409
C4 1.307 0.665 -1.040
N5 -0.115 0.847 -0.765
C6 -0.536 2.148 -0.283
C7 -0.944 -0.183 -1.046
O8 -0.497 -1.253 -1.465
C9 -2.428 -0.049 -0.783
C10 -2.779 -0.446 0.657
C11 -2.100 -1.744 1.085
O12 -2.297 -2.792 0.159
H13 2.400 1.482 1.400
H14 0.915 0.576 1.730
H15 2.480 -0.118 2.135
H16 1.576 -1.134 0.048
H17 4.048 -0.920 0.308
H18 3.993 0.659 -0.472
H19 3.570 -0.792 -1.384
H20 1.751 1.661 -1.117
H21 1.405 0.169 -2.005
H22 -1.569 2.125 0.038
H23 0.075 2.440 0.569
H24 -0.424 2.906 -1.061
H25 -2.809 0.943 -1.012
H26 -2.903 -0.751 -1.466
H27 -3.861 -0.562 0.724
H28 -2.489 0.343 1.357
H29 -2.516 -2.076 2.034
H30 -1.030 -1.567 1.237
H31 -1.715 -2.602 -0.590

# C/N=N/C[Si](C)(C)C

Bonds of each atom but hydrogen, with their lengths:
C1: N2 1.461, H9 1.090, H10 1.089, H11 1.090
N2: C1 1.461, N3 1.242
N3: N2 1.242, C4 1.454
C4: N3 1.454, Si5 1.895, H12 1.093, H13 1.092
Si5: C4 1.895, C6 1.864, C7 1.864, C8 1.866
C6: Si5 1.864, H14 1.089, H15 1.091, H16 1.091
C7: Si5 1.864, H17 1.090, H18 1.090, H19 1.092
C8: Si5 1.866, H20 1.091, H21 1.090, H22 1.090

Double bond: N2=N3

Angles: C1–N2–N3 112°, N2–N3–C4 113°, N3–C4–Si5 110°, C4–Si5–C6 109°, C4–Si5–C7 108°, C4–Si5–C8 107°, C6–Si5–C7 110°, C6–Si5–C8 111°, C7–Si5–C8 111°

atom x y z
C1 1.271 -2.026 -2.649
N2 1.015 -1.857 -1.221
N3 -0.140 -1.462 -0.994
C4 -0.402 -1.232 0.418
Si5 -0.377 0.629 0.776
C6 -1.664 1.473 -0.276
C7 1.323 1.280 0.374
C8 -0.757 0.855 2.589
H9 2.086 -1.358 -2.926
H10 1.607 -3.048 -2.816
H11 0.382 -1.810 -3.242
H12 0.332 -1.748 1.043
H13 -1.403 -1.612 0.634
H14 -1.464 1.308 -1.334
H15 -1.674 2.549 -0.095
H16 -2.663 1.089 -0.062
H17 2.087 0.769 0.960
H18 1.560 1.135 -0.680
H19 1.391 2.348 0.589
H20 -0.756 1.913 2.856
H21 -0.017 0.353 3.213
H22 -1.738 0.451 2.841

# COP(=O)(O)O (methyl phosphate)

Bonds of each atom but hydrogen, with their lengths:
C1: O2 1.435, H7 1.085, H8 1.088, H9 1.088
O2: C1 1.435, P3 1.566
P3: O2 1.566, O4 1.457, O5 1.582, O6 1.576
O4: P3 1.457
O5: P3 1.582, H10 0.961
O6: P3 1.576, H11 0.961

Double bond: P3=O4

Angles: C1–O2–P3 118°, O2–P3–O4 117°, O2–P3–O5 102°, O2–P3–O6 102°, O4–P3–O5 115°, O4–P3–O6 115°, O5–P3–O6 103°

atom x y z
C1 -1.109 0.067 -1.337
O2 -0.363 -0.762 -0.434
P3 0.637 -0.061 0.547
O4 1.596 0.868 -0.035
O5 -0.337 0.570 1.622
O6 1.262 -1.295 1.303
H7 -1.620 -0.606 -2.017
H8 -0.436 0.720 -1.888
H9 -1.836 0.657 -0.783
H10 0.066 1.331 2.048
H11 2.143 -1.489 0.973